# Vibrations, calculated (gas phase, harmonic)

## CC[C@@H]1CCC[C@H](CO[C@@H]2CCCN2)C1, C13H25NO

Vibrational wavenumbers, cm⁻¹: 19, 27, 43, 72, 81, 102, 138, 169, 187, 230, 233, 247, 277, 304, 368, 412, 427, 454, 460, 491, 512, 586, 661, 755, 762, 775, 799, 847, 861, 863, 885, 888, 921, 924, 945, 950, 969, 981, 994, 1006, 1033, 1054, 1075, 1078, 1091, 1097, 1117, 1124, 1135, 1145, 1161, 1190, 1192, 1216, 1234, 1241, 1256, 1259, 1273, 1296, 1302, 1303, 1311, 1312, 1320, 1336, 1342, 1362, 1374, 1376, 1384, 1393, 1398, 1401, 1411, 1418, 1432, 1458, 1484, 1486, 1487, 1494, 1495, 1506, 1508, 1509, 1516, 1517, 1532, 2956, 2981, 2990, 2992, 2997, 3005, 3010, 3017, 3018, 3023, 3035, 3036, 3054, 3062, 3066, 3074, 3076, 3087, 3093, 3096, 3108, 3117, 3123, 3144, 3562
Zero-point energy: 10.091 eV
Entropy at 298.15 K (vibrations below 60 cm^-1 counted as 60): 527.8 J/(mol K)
Rotational constants (GHz): 1.376, 0.237, 0.218

## CC[C@@H]1CCC[C@@](F)(C(C)(C)[Si](C)(C)[C@@H](NO)OC)N1, C14H31FN2O2Si

Vibrational wavenumbers, cm⁻¹: 30, 40, 47, 66, 77, 85, 86, 119, 131, 154, 162, 178, 181, 197, 208, 219, 221, 230, 238, 240, 253, 263, 266, 282, 296, 310, 315, 332, 333, 352, 372, 379, 395, 426, 437, 467, 474, 511, 529, 547, 620, 665, 695, 701, 726, 744, 752, 776, 786, 819, 822, 824, 845, 865, 872, 882, 913, 921, 933, 964, 970, 983, 1008, 1024, 1028, 1043, 1080, 1096, 1115, 1118, 1140, 1142, 1153, 1182, 1184, 1194, 1205, 1210, 1225, 1243, 1268, 1277, 1283, 1298, 1307, 1324, 1329, 1332, 1373, 1380, 1381, 1397, 1402, 1405, 1409, 1418, 1425, 1464, 1466, 1470, 1474, 1479, 1482, 1487, 1488, 1493, 1494, 1499, 1500, 1505, 1505, 1510, 1515, 1518, 1521, 1534, 3004, 3013, 3014, 3024, 3027, 3029, 3030, 3032, 3036, 3037, 3051, 3078, 3084, 3092, 3096, 3097, 3098, 3104, 3104, 3113, 3114, 3117, 3121, 3122, 3122, 3128, 3134, 3135, 3485, 3563, 3825
Zero-point energy: 12.234 eV
Entropy at 298.15 K (vibrations below 60 cm^-1 counted as 60): 687.7 J/(mol K)
Rotational constants (GHz): 0.605, 0.176, 0.170

## CC[C@@H]1CCC[C@@](F)(C(C)(C)[Si](C)(C)[C@H](NO)OC)N1, C14H31FN2O2Si

Vibrational wavenumbers, cm⁻¹: 18, 49, 65, 80, 88, 98, 100, 116, 129, 145, 156, 166, 174, 180, 186, 199, 213, 222, 232, 236, 250, 254, 269, 281, 288, 305, 315, 341, 345, 352, 360, 410, 419, 436, 450, 480, 520, 521, 531, 554, 609, 662, 677, 698, 706, 719, 737, 758, 777, 788, 823, 848, 853, 856, 884, 889, 918, 925, 957, 962, 964, 980, 1028, 1030, 1044, 1054, 1083, 1097, 1104, 1118, 1143, 1156, 1180, 1182, 1186, 1197, 1200, 1217, 1225, 1248, 1278, 1287, 1294, 1300, 1308, 1328, 1329, 1372, 1374, 1382, 1392, 1398, 1401, 1404, 1412, 1421, 1425, 1460, 1467, 1469, 1475, 1478, 1481, 1488, 1491, 1492, 1502, 1504, 1506, 1507, 1515, 1519, 1520, 1524, 1528, 1537, 2992, 3003, 3014, 3025, 3026, 3029, 3030, 3032, 3036, 3039, 3050, 3058, 3063, 3085, 3091, 3094, 3097, 3101, 3106, 3107, 3110, 3117, 3124, 3124, 3127, 3128, 3137, 3138, 3508, 3583, 3711
Zero-point energy: 12.242 eV
Entropy at 298.15 K (vibrations below 60 cm^-1 counted as 60): 684.5 J/(mol K)
Rotational constants (GHz): 0.403, 0.269, 0.224